Computed positions (Å), a relaxed molecule. Atoms in no particular order

18
C6H8N2OS
C 0.901 -0.604 0.313
H -3.079 0.344 -1.052
H 0.370 2.643 0.490
C 1.136 0.596 0.962
C 1.343 -1.990 0.524
H 2.575 -3.118 1.668
O 0.948 -2.891 -0.200
N 2.182 -2.201 1.570
H 1.743 0.742 1.839
H -0.230 -1.068 -1.379
C -0.238 0.973 -0.786
C 0.417 1.592 0.266
H -2.957 1.964 -0.317
S -1.275 1.637 -2.017
H 2.617 -1.434 2.045
N 0.072 -0.355 -0.737
H -3.632 1.771 -1.949
C -2.894 1.397 -1.241

Bonds of each atom but hydrogen, with their lengths:
C1: C4 1.384, C5 1.470, N16 1.361
C4: C1 1.384, H9 1.077, C12 1.412
C5: C1 1.470, O7 1.221, N8 1.357
O7: C5 1.221
N8: C5 1.357, H6 1.002, H15 1.002
C11: C12 1.385, S14 1.741, N16 1.365
C12: H3 1.076, C4 1.412, C11 1.385
S14: C11 1.741, C18 1.811
N16: C1 1.361, H10 1.006, C11 1.365
C18: H2 1.086, H13 1.086, S14 1.811, H17 1.089

Double bond: C5=O7
Aromatic bonds: C1:C4, C1:N16, C4:C12, C11:C12, C11:N16

SMILES: CSc1ccc(C(N)=O)[nH]1

Atoms in the order of the SMILES: C18, S14, C11, C12, C4, C1, C5, N8, O7, N16